Distorted molecules: calculated positions (Å) and forces (eV/Å, ±0.009); atoms in the order of the SMILES, hydrogens last

C#C/C=C/[C@H](O)C(=C)C

Energy above the relaxed shape: 1.851 eV

Positions:
C1 -3.873 0.004 1.799
C2 -2.826 -0.314 1.588
C3 -1.397 -0.625 1.326
C4 -0.916 -0.556 0.059
C5 0.528 -0.839 -0.261
O6 1.245 -1.186 0.969
C7 1.213 0.352 -0.979
C8 1.725 0.022 -2.232
C9 1.174 1.550 -0.230
H10 -4.973 0.232 2.022
H11 -0.707 -0.835 2.167
H12 -1.522 -0.417 -0.792
H13 0.521 -1.819 -0.918
H14 2.077 -1.444 0.711
H15 2.178 0.867 -2.769
H16 1.617 -0.836 -2.669
H17 1.693 1.426 0.680
H18 1.771 2.260 -0.725
H19 0.275 2.040 -0.065

Forces:
C1 -14.092 3.668 2.830
C2 13.215 -3.645 -2.365
C3 -0.939 0.593 -0.501
C4 1.092 -0.777 2.079
C5 0.390 -1.789 -0.242
O6 -3.585 1.398 -0.002
C7 -0.724 -5.363 -2.924
C8 -0.041 7.436 4.516
C9 2.116 1.618 -0.159
H10 2.591 -0.430 -0.539
H11 -0.709 0.165 -0.668
H12 -0.817 0.390 -0.701
H13 0.159 1.952 0.852
H14 2.932 -0.884 -0.899
H15 -0.053 -0.609 -0.065
H16 -0.517 -4.840 -2.104
H17 0.201 -0.339 1.416
H18 0.822 1.219 -0.847
H19 -2.042 0.241 0.324

N#Cc1ccc(CC(=O)SC[C@H]2CO2)cc1

Energy above the relaxed shape: 2.922 eV

Positions:
N1 -3.063 -4.831 -0.535
C2 -2.218 -4.084 -0.271
C3 -1.174 -3.157 0.055
C4 -0.054 -3.053 -0.769
C5 0.952 -2.152 -0.446
C6 0.857 -1.359 0.694
C7 1.933 -0.355 1.023
C8 1.411 1.044 0.750
O9 0.698 1.640 1.519
S10 1.921 1.672 -0.823
C11 0.979 3.211 -0.865
C12 -0.411 2.998 -1.392
C13 -1.545 2.865 -0.484
O14 -1.302 4.091 -1.190
C15 -0.269 -1.469 1.512
C16 -1.020 -2.336 1.010
H17 0.022 -3.671 -1.651
H18 1.818 -2.067 -1.088
H19 2.825 -0.547 0.428
H20 2.191 -0.400 2.080
H21 0.949 3.619 0.144
H22 1.537 3.887 -1.512
H23 -0.475 2.542 -2.375
H24 -2.426 2.325 -0.810
H25 -1.365 2.907 0.581
H26 -0.354 -0.844 2.391
H27 -2.154 -2.450 1.831

Forces:
N1 0.103 0.024 -0.050
C2 -0.113 0.373 0.573
C3 1.793 -3.404 -6.021
C4 0.447 -0.736 -1.363
C5 0.145 -0.026 -0.144
C6 1.353 0.960 0.068
C7 0.166 -0.013 -0.153
C8 0.007 -0.008 -0.015
O9 -0.016 -0.009 0.018
S10 0.010 0.001 0.004
C11 -0.001 -0.008 -0.025
C12 0.021 0.010 -0.003
C13 -0.031 -0.010 -0.002
O14 0.001 -0.009 0.001
C15 6.271 4.619 0.728
C16 -12.796 -1.771 8.635
H17 0.168 0.018 -0.123
H18 -0.039 -0.003 0.032
H19 0.025 0.035 0.016
H20 -0.014 -0.012 0.005
H21 -0.001 0.005 0.004
H22 -0.006 -0.003 0.011
H23 -0.003 0.002 0.005
H24 0.018 0.012 0.009
H25 -0.002 -0.003 -0.001
H26 -0.434 -0.327 -0.070
H27 2.929 0.284 -2.138